**Proton affinities of CC(CCS(C)(=O)=O)OP(=O)(O)O (computed, gas phase, 298.15 K, machine-learned potential, ±0.02 eV)**

| ion formed | atom | proton affinity (eV) |
| --- | --- | --- |
| CC(CCS(C)(=O)=O)OP(O)(O)=[OH+] | O | 9.497 |